## Proton affinities, calculated (isolated molecules, 298.15 K, machine-learned potential, ±0.02 eV)

### OB(O)[SiH2]Cc1ccc(F)cc1

ion formed,atom,proton affinity (eV)
OB([OH2+])[SiH2]Cc1ccc(F)cc1,O,8.301

### OB(O)[SiH2]Cc1cccs1

ion formed,atom,proton affinity (eV)
OB([OH2+])[SiH2]Cc1cccs1,O,8.406